Proton affinities of CC(=O)n1ccc(O)c1 (calculated, isolated molecules, 298.15 K, from a machine-learned potential, ±2 kJ/mol)

{"ion_formed": "CC(=[OH+])n1ccc(O)c1", "atom": "O", "proton_affinity_kj_per_mol": 858}
{"ion_formed": "CC(=O)n1ccc([OH2+])c1", "atom": "O", "proton_affinity_kj_per_mol": 744}